Reaction enthalpies from bond strengths, computed (gas phase, 298.15 K, bond dissociation enthalpies in kJ/mol, from a machine-learned potential, ±2 kJ/mol)

CN(C)C1CCC(C(=O)O)CC1 + methane, C -> ethane, CC + CNC1CCC(C(=O)O)CC1; broken C-N in CN(C)C1CCC(C(=O)O)CC1 319.6, C-H in methane, C 438.0; formed C-C in ethane, CC 376.5, N-H in CNC1CCC(C(=O)O)CC1 393.3; ΔH 757.6 - 769.8 = -12.2 kJ/mol